Calculated enthalpies of homolysis (isolated molecules, 298.15 K, from a machine-learned potential, ±0.019 eV)

**[C-]#[N+]CC#C**

bond	radicals formed	enthalpy of homolysis (eV)
C-C	[C-]#[N+][CH2] + [C]#C	4.957
C-H	[C-]#[N+][CH]C#C + [H]	3.653
C-H	[C]#CC[N+]#[C-] + [H]	5.819

**C=NC(=O)CCC(C)=O**

bond	radicals formed	enthalpy of homolysis (eV)
C-N	C=[N] + CC(=O)CC[C]=O	3.297
C-C	C=N[C]=O + [CH2]CC(C)=O	3.172
C-C	[CH2]C(=O)N=C + [CH2]C(C)=O	3.553
C-C	[CH2]CC(=O)N=C + C[C]=O	3.741
C-C	C=NC(=O)CC[C]=O + [CH3]	3.749
C-H	[CH]=NC(=O)CCC(C)=O + [H]	4.307
C-H	C=NC(=O)[CH]CC(C)=O + [H]	4.132
C-H	C=NC(=O)C[CH]C(C)=O + [H]	4.101
C-H	[CH2]C(=O)CCC(=O)N=C + [H]	4.186